**Tautomeric equilibria, calculated (gas phase, 298.15 K, ±0.3 kcal/mol)**

tautomer A: tautomer B, ΔH (A to B) (kcal/mol), ΔG (A to B) (kcal/mol)
NC1=CNC(=O)C1: Nc1c[nH]c(O)c1, 9.8, 9.5
N=C1C=C(O)NC1: Nc1c[nH]c(O)c1, -3.3, -4.4
NC1=CC(O)=NC1: Nc1c[nH]c(O)c1, 6.0, 4.9
N=C1CN=C(O)C1: Nc1c[nH]c(O)c1, 2.7, 2.0
O=C1CC(=C(O)O)CCN1C1CC1: O=C(O)C1CCN(C2CC2)C(=O)C1, -24.6, -24.0
OC1=CC(=C(O)O)CCN1C1CC1: O=C(O)C1CCN(C2CC2)C(=O)C1, -41.8, -41.8
O=C(O)C1C=C(O)N(C2CC2)CC1: O=C(O)C1CCN(C2CC2)C(=O)C1, -20.6, -21.0